Distorted molecules, computed positions (nm) and forces (kJ/mol/nm, ±9). Atoms in the order of the SMILES, hydrogens last

# OB(O)[C@@H](O)[C@H](O)CC(F)(F)F

Energy above the relaxed shape: 411.0 kJ/mol

{"atoms": ["O", "B", "O", "C", "O", "C", "O", "C", "C", "F", "F", "F", "H", "H", "H", "H", "H", "H", "H", "H"],
 "positions": [[-0.1597, -0.1691, 0.2075], [-0.148, -0.0442, 0.1506], [-0.2416, 0.0585, 0.1693], [-0.0096, -0.048, 0.0905], [0.066, -0.164, 0.0723], [-0.0314, 0.0068, -0.0537], [-0.1055, -0.0916, -0.1347], [0.0991, 0.018, -0.1377], [0.1704, 0.1339, -0.1081], [0.2393, 0.1135, 0.0005], [0.2738, 0.1487, -0.2043], [0.1155, 0.263, -0.1044], [-0.253, -0.1541, 0.2647], [-0.2082, 0.1341, 0.1272], [0.0696, 0.0419, 0.1305], [0.0139, -0.2286, 0.1602], [-0.078, 0.1066, -0.0809], [-0.0491, -0.1763, -0.1222], [0.172, -0.0718, -0.1176], [0.1015, 0.0388, -0.2513]],
 "forces": [[-5484.0, 1425.0, 2726.0], [-636.0, -928.0, 1979.0], [973.0, -2899.0, 224.0], [3779.0, 5783.0, -2881.0], [-3095.0, -3280.0, 4727.0], [419.0, -588.0, -4079.0], [1035.0, -1426.0, 1482.0], [-472.0, -2271.0, -1746.0], [4843.0, 3868.0, -584.0], [640.0, 974.0, 2315.0], [-1184.0, 119.0, 464.0], [-15.0, -2489.0, 157.0], [3377.0, -1327.0, -1899.0], [335.0, 1726.0, -757.0], [-2222.0, -2097.0, -240.0], [2422.0, 2281.0, -3862.0], [-193.0, -1112.0, 1406.0], [-1469.0, 1880.0, -264.0], [-1410.0, 1730.0, -424.0], [-1643.0, -1371.0, 1256.0]]}

Bond to hydrogen, length, relaxed length, force on H away from its neighbour:
O1–H13 0.1105 0.0960 -4016
O3–H14 0.0928 0.0956 1871
C4–H15 0.1263 0.1096 -2962
O5–H16 0.1209 0.0962 -5071
C6–H17 0.1135 0.1091 -1236
O7–H18 0.1025 0.0964 -2393
C8–H19 0.1174 0.1089 -2271
C8–H20 0.1155 0.1087 -1516

# CC[C@@](O)(CC1CC1)OC

Energy above the relaxed shape: 36.9 kJ/mol

{"atoms": ["C", "C", "C", "O", "C", "C", "C", "C", "O", "C", "H", "H", "H", "H", "H", "H", "H", "H", "H", "H", "H", "H", "H", "H", "H", "H"],
 "positions": [[0.0426, 0.1989, -0.193], [0.0934, 0.061, -0.1684], [0.0129, -0.0144, -0.0576], [0.0698, -0.146, -0.0592], [0.0251, 0.0477, 0.0786], [-0.0369, -0.0281, 0.1864], [0.0398, -0.1371, 0.2563], [0.0059, -0.0042, 0.3316], [-0.1198, -0.0207, -0.0877], [-0.1603, -0.0813, -0.2102], [0.0518, 0.2643, -0.1115], [-0.064, 0.1985, -0.2204], [0.0965, 0.2434, -0.2801], [0.1958, 0.0635, -0.1345], [0.093, -0.0029, -0.2633], [0.0382, -0.1863, 0.0211], [-0.0213, 0.1474, 0.074], [0.1321, 0.068, 0.097], [-0.1429, -0.0489, 0.1714], [-0.0091, -0.224, 0.2942], [0.146, -0.1504, 0.2325], [0.0854, 0.0663, 0.3423], [-0.068, -0.0117, 0.4064], [-0.1367, -0.0162, -0.2946], [-0.2677, -0.0961, -0.2028], [-0.1087, -0.1795, -0.2204]],
 "forces": [[-529.0, 194.0, -2332.0], [-279.0, -1498.0, -50.0], [1754.0, -661.0, -1734.0], [34.0, 551.0, -79.0], [853.0, 1852.0, -582.0], [-822.0, -1062.0, 1592.0], [798.0, 1293.0, 695.0], [357.0, -1226.0, -2255.0], [-1937.0, 135.0, 65.0], [829.0, -545.0, 358.0], [303.0, 746.0, 1132.0], [291.0, -72.0, 79.0], [-333.0, -177.0, 660.0], [412.0, -35.0, 32.0], [-103.0, 812.0, 1274.0], [-72.0, -435.0, 398.0], [25.0, -232.0, -59.0], [-297.0, -296.0, 72.0], [230.0, 84.0, 62.0], [-310.0, -369.0, -32.0], [-524.0, 41.0, -34.0], [274.0, 201.0, 304.0], [-550.0, 117.0, 645.0], [-50.0, -124.0, -53.0], [61.0, 38.0, -16.0], [-414.0, 668.0, -140.0]]}

Bond to hydrogen, length, relaxed length, force on H away from its neighbour:
C1–H11 0.1049 0.1088 1371
C1–H12 0.1101 0.1089 -301
C1–H13 0.1117 0.1089 -746
C2–H14 0.1079 0.1091 400
C2–H15 0.1144 0.1090 -1510
O4–H16 0.0952 0.0962 544
C5–H17 0.1101 0.1090 -218
C5–H18 0.1105 0.1092 -330
C6–H19 0.1091 0.1081 -248
C7–H20 0.1067 0.1080 431
C7–H21 0.1096 0.1081 -505
C8–H22 0.1068 0.1079 367
C8–H23 0.1054 0.1079 835
C10–H24 0.1092 0.1092 -44
C10–H25 0.1087 0.1087 -67
C10–H26 0.1114 0.1090 -768

# C=CCc1ccc(O)[nH]1

Energy above the relaxed shape: 511.6 kJ/mol

{"atoms": ["C", "C", "C", "C", "C", "C", "C", "O", "N", "H", "H", "H", "H", "H", "H", "H", "H", "H"],
 "positions": [[0.0145, 0.2874, 0.1271], [0.0315, 0.2008, 0.0142], [0.12, 0.0991, -0.0076], [0.0536, -0.0102, -0.0231], [0.0636, -0.1089, -0.1363], [-0.0262, -0.2287, -0.1125], [-0.0962, -0.1955, -0.0021], [-0.2016, -0.2408, 0.0711], [-0.0683, -0.0809, 0.0472], [0.068, 0.2614, 0.2207], [-0.043, 0.3627, 0.1411], [-0.0316, 0.2388, -0.0601], [0.1831, 0.1057, -0.0914], [0.1665, 0.0828, 0.0871], [0.1345, -0.1313, -0.2256], [-0.0437, -0.3084, -0.1852], [-0.234, -0.3317, 0.02], [-0.0939, -0.0245, 0.1147]],
 "forces": [[5277.0, -7957.0, -1566.0], [-3443.0, 8489.0, 3965.0], [4562.0, 3468.0, 3063.0], [-7485.0, -15458.0, -6480.0], [-58.0, -1061.0, 1388.0], [1237.0, 1749.0, -1119.0], [-2057.0, -1323.0, 323.0], [-1801.0, -5323.0, -2545.0], [7823.0, 4772.0, -3534.0], [44.0, 104.0, -643.0], [-4048.0, 4505.0, -79.0], [-693.0, -165.0, -1665.0], [1167.0, 598.0, -698.0], [1807.0, 500.0, 719.0], [-819.0, 1419.0, 1760.0], [153.0, 292.0, 612.0], [1042.0, 3368.0, 2111.0], [-2710.0, 2023.0, 4386.0]]}

Bond to hydrogen, length, relaxed length, force on H away from its neighbour:
C1–H10 0.1109 0.1083 -546
C1–H11 0.0958 0.1080 5961
C2–H12 0.1046 0.1084 1540
C3–H13 0.1051 0.1090 1295
C3–H14 0.1068 0.1093 1349
C5–H15 0.1162 0.1075 -2126
C6–H16 0.1093 0.1075 -645
O8–H17 0.1092 0.0958 -4101
N9–H18 0.0916 0.1004 5234

# N/C=C\C(=O)CC1CCC1

Energy above the relaxed shape: 446.8 kJ/mol

{"atoms": ["N", "C", "C", "C", "O", "C", "C", "C", "C", "C", "H", "H", "H", "H", "H", "H", "H", "H", "H", "H", "H", "H", "H"],
 "positions": [[0.3806, 0.0889, 0.0228], [0.3443, 0.0517, -0.0996], [0.2191, 0.02, -0.1434], [0.1304, 0.0491, -0.0355], [0.1258, 0.069, 0.0804], [-0.0363, 0.0094, -0.0858], [-0.1299, 0.0241, 0.0134], [-0.1367, -0.0791, 0.1228], [-0.2897, -0.0711, 0.1232], [-0.2938, -0.01, -0.0191], [0.325, 0.0927, 0.0872], [0.4795, 0.1009, 0.0518], [0.4298, 0.0412, -0.1667], [0.1982, -0.0022, -0.2363], [-0.0402, -0.083, -0.1395], [-0.0442, 0.0878, -0.1688], [-0.1296, 0.1232, 0.0714], [-0.0793, -0.0609, 0.2199], [-0.097, -0.1941, 0.0746], [-0.3185, 0.0049, 0.189], [-0.3585, -0.1786, 0.1275], [-0.3548, 0.0723, -0.0285], [-0.2845, -0.0871, -0.1062]],
 "forces": [[8908.0, -55.0, -6936.0], [1730.0, -795.0, -1739.0], [2801.0, 2676.0, 6454.0], [-7321.0, -3758.0, -3932.0], [2479.0, 1519.0, 3180.0], [4935.0, 2685.0, -4608.0], [-4415.0, 1886.0, 3595.0], [1300.0, -3891.0, 133.0], [-1434.0, -3985.0, -1642.0], [4510.0, -2558.0, -136.0], [-7713.0, 543.0, 8439.0], [-1274.0, -238.0, -947.0], [-171.0, 90.0, 24.0], [-1332.0, -1014.0, -4025.0], [181.0, -870.0, -60.0], [-352.0, -736.0, 795.0], [196.0, -936.0, -1196.0], [-761.0, -308.0, -1337.0], [-1073.0, 3118.0, 1404.0], [-890.0, 671.0, 1290.0], [1880.0, 3041.0, 546.0], [-1366.0, 1494.0, -828.0], [-818.0, 1420.0, 1525.0]]}

Bond to hydrogen, length, relaxed length, force on H away from its neighbour:
N1–H11 0.0852 0.1010 11441
N1–H12 0.1038 0.0999 -1507
C2–H13 0.1092 0.1083 -157
C3–H14 0.0978 0.1079 4339
C6–H15 0.1069 0.1095 775
C6–H16 0.1144 0.1095 -1056
C7–H17 0.1148 0.1091 -1411
C8–H18 0.1143 0.1087 -1568
C8–H19 0.1309 0.1091 -3583
C9–H20 0.1046 0.1090 1545
C9–H21 0.1277 0.1087 -3554
C10–H22 0.1029 0.1088 2081
C10–H23 0.1167 0.1091 -2142

# O=C1NC(=O)[C@@H](c2ccc([N+](=O)[O-])cc2)[C@@H]1F

Energy above the relaxed shape: 201.4 kJ/mol

{"atoms": ["O", "C", "N", "C", "O", "C", "C", "C", "C", "C", "N", "O", "O", "C", "C", "C", "F", "H", "H", "H", "H", "H", "H", "H"],
 "positions": [[0.0083, 0.4104, -0.2068], [-0.0184, 0.3275, -0.1419], [-0.1604, 0.2914, -0.1092], [-0.165, 0.1861, -0.0192], [-0.2687, 0.1469, 0.0175], [-0.0245, 0.1503, 0.0173], [0.0001, 0.0081, 0.0322], [-0.0757, -0.0919, -0.0347], [-0.0468, -0.229, -0.0234], [0.0527, -0.2725, 0.0572], [0.0863, -0.4106, 0.0855], [0.1785, -0.4447, 0.15], [0.017, -0.4899, 0.0229], [0.1291, -0.1801, 0.1347], [0.1016, -0.0419, 0.1265], [0.0619, 0.2176, -0.083], [0.1736, 0.2628, -0.0267], [-0.2302, 0.3413, -0.1428], [-0.0143, 0.1987, 0.1068], [-0.1564, -0.0648, -0.1011], [-0.1002, -0.3031, -0.0731], [0.2015, -0.2106, 0.2047], [0.1577, 0.0291, 0.1836], [0.0892, 0.1404, -0.1646]],
 "forces": [[3723.0, 9738.0, -7155.0], [-6224.0, -8962.0, 6134.0], [7103.0, -2306.0, 1523.0], [410.0, 2524.0, -2315.0], [-2512.0, -2172.0, 1832.0], [-1023.0, -851.0, -1251.0], [880.0, -3838.0, 1589.0], [864.0, 480.0, 105.0], [-51.0, 879.0, 102.0], [2539.0, 2073.0, 2972.0], [-2377.0, -604.0, -3258.0], [2404.0, 152.0, 2229.0], [-831.0, -555.0, -218.0], [-1582.0, 1566.0, -976.0], [-1416.0, -559.0, -2107.0], [421.0, -2040.0, -1390.0], [1542.0, 622.0, 484.0], [-3984.0, 2434.0, -1557.0], [678.0, 1223.0, 2469.0], [-66.0, 150.0, 23.0], [-1058.0, -799.0, -908.0], [695.0, -620.0, 499.0], [232.0, 180.0, 279.0], [-368.0, 1283.0, 892.0]]}

Bond to hydrogen, length, relaxed length, force on H away from its neighbour:
N3–H18 0.0921 0.1008 4904
C6–H19 0.1023 0.1094 2807
C8–H20 0.1080 0.1081 73
C9–H21 0.1040 0.1078 1547
C14–H22 0.1052 0.1079 990
C15–H23 0.1070 0.1082 390
C16–H24 0.1156 0.1091 -1573

# O=[N+]([O-])c1ccc(C#CCc2ccncc2)cc1

Energy above the relaxed shape: 173.8 kJ/mol

{"atoms": ["O", "N", "O", "C", "C", "C", "C", "C", "C", "C", "C", "C", "C", "N", "C", "C", "C", "C", "H", "H", "H", "H", "H", "H", "H", "H", "H", "H"],
 "positions": [[-0.4662, -0.16, 0.4236], [-0.4142, -0.0462, 0.4039], [-0.4583, 0.0499, 0.4468], [-0.2891, -0.0368, 0.3194], [-0.2454, -0.1496, 0.2677], [-0.1272, -0.139, 0.188], [-0.0699, -0.0141, 0.1579], [0.0457, -0.0081, 0.0724], [0.1465, -0.0011, 0.0059], [0.2586, 0.0151, -0.075], [0.226, 0.0219, -0.2302], [0.1031, 0.0297, -0.2762], [0.0889, 0.0417, -0.4087], [0.1799, 0.0518, -0.5001], [0.312, 0.0456, -0.453], [0.3402, 0.0359, -0.3134], [-0.1223, 0.0954, 0.2217], [-0.2377, 0.0834, 0.3008], [-0.2941, -0.2423, 0.2793], [-0.0834, -0.2304, 0.1351], [0.319, 0.1059, -0.0386], [0.324, -0.0736, -0.0623], [0.0196, 0.0151, -0.2041], [-0.0136, 0.0434, -0.4539], [0.392, 0.0565, -0.5252], [0.443, 0.0324, -0.2754], [-0.0788, 0.1911, 0.2084], [-0.2837, 0.1821, 0.3546]],
 "forces": [[1230.0, 1110.0, -663.0], [1150.0, -6062.0, -1670.0], [-2106.0, 5428.0, 2202.0], [-3618.0, -288.0, 2308.0], [3493.0, -1865.0, -2649.0], [-458.0, -1632.0, -917.0], [459.0, -1514.0, 167.0], [-271.0, 169.0, 343.0], [-1982.0, -4.0, 1298.0], [2369.0, 274.0, -1789.0], [4677.0, 814.0, 3161.0], [-2401.0, -781.0, 2235.0], [-3736.0, 232.0, -2976.0], [3778.0, -175.0, -166.0], [-1198.0, 392.0, 1330.0], [-1088.0, -360.0, -1910.0], [-1165.0, 663.0, 515.0], [1033.0, 5349.0, 711.0], [-402.0, -709.0, 320.0], [-760.0, 1305.0, 966.0], [-790.0, -1151.0, -816.0], [-98.0, 486.0, -22.0], [478.0, 340.0, -900.0], [738.0, 34.0, 657.0], [-214.0, -84.0, -51.0], [-537.0, 41.0, -133.0], [308.0, 692.0, -149.0], [1110.0, -2701.0, -1403.0]]}

Bond to hydrogen, length, relaxed length, force on H away from its neighbour:
C5–H19 0.1054 0.1078 845
C6–H20 0.1143 0.1081 -1781
C10–H21 0.1150 0.1092 -1582
C10–H22 0.1109 0.1091 -449
C12–H23 0.1113 0.1082 -986
C13–H24 0.1120 0.1083 -940
C15–H25 0.1083 0.1081 -133
C16–H26 0.1097 0.1082 -551
C17–H27 0.1060 0.1079 770
C18–H28 0.1215 0.1078 -3237

# CC(=O)O[C@@H](O)[C@H](O)C[N+](=O)[O-]

Energy above the relaxed shape: 61.8 kJ/mol

{"atoms": ["C", "C", "O", "O", "C", "O", "C", "O", "C", "N", "O", "O", "H", "H", "H", "H", "H", "H", "H", "H", "H"],
 "positions": [[-0.2591, -0.12, 0.0858], [-0.1292, -0.0648, 0.144], [-0.0841, -0.0653, 0.2563], [-0.0608, 0.0002, 0.0426], [0.062, 0.0552, 0.0895], [0.1587, -0.0355, 0.1402], [0.1263, 0.123, -0.0323], [0.0536, 0.2291, -0.0794], [0.1618, 0.0254, -0.141], [0.0415, -0.04, -0.2002], [-0.0466, 0.0328, -0.2516], [0.0317, -0.1676, -0.2056], [-0.2342, -0.1883, 0.0129], [-0.3063, -0.165, 0.1723], [-0.3133, -0.0378, 0.0489], [0.045, 0.1311, 0.1632], [0.1186, -0.0635, 0.2272], [0.2266, 0.163, 0.0002], [-0.0162, 0.1996, -0.1351], [0.2143, 0.0688, -0.2256], [0.2182, -0.0612, -0.0983]],
 "forces": [[1287.0, 730.0, 3353.0], [391.0, 900.0, -958.0], [-832.0, -474.0, -463.0], [165.0, -745.0, 1244.0], [1607.0, 325.0, -837.0], [-1726.0, -216.0, 839.0], [1376.0, -47.0, 365.0], [200.0, 1483.0, 600.0], [346.0, -2201.0, 242.0], [-2116.0, -2243.0, -1647.0], [1335.0, -564.0, 885.0], [756.0, 3141.0, 531.0], [304.0, -1409.0, -1612.0], [-487.0, -231.0, -257.0], [-735.0, 786.0, -560.0], [-546.0, 346.0, 414.0], [733.0, 224.0, -1215.0], [-992.0, -340.0, -35.0], [-786.0, -541.0, -661.0], [-22.0, 224.0, 151.0], [-259.0, 856.0, -378.0]]}

Bond to hydrogen, length, relaxed length, force on H away from its neighbour:
C1–H13 0.1030 0.1088 2150
C1–H14 0.1083 0.1083 103
C1–H15 0.1051 0.1088 1190
C5–H16 0.1072 0.1090 616
O6–H17 0.0998 0.0964 -1416
C7–H18 0.1128 0.1091 -1013
O8–H19 0.0940 0.0965 1145
C9–H20 0.1086 0.1088 -39
C9–H21 0.1118 0.1084 -938